# Electron affinities of radicals (computed, isolated molecules, 298.15 K, ±0.02 eV)

radical: anion, electron affinity (eV)
- [CH2]C(=O)c1cc(CC)[nH]n1: [CH2-]C(=O)c1cc(CC)[nH]n1, 1.737
- [CH2]C(=O)N1CCC(Br)CC1: [CH2-]C(=O)N1CCC(Br)CC1, 1.866
- O=C(O)[CH]N=CCCO: O=C(O)[CH-]N=CCCO, 2.153
- COC(=O)[C](O)C=CC=O: COC(=O)[C-](O)C=CC=O, 2.326
- [O]CCC1(SCc2cn[nH]c2)CCCC1: [O-]CCC1(SCc2cn[nH]c2)CCCC1, 2.339
- CSC1=C[N]C(CO)=C1: CSc1c[n-]c(CO)c1, 2.531
- CSc1c[nH]c(C[O])c1: CSc1c[nH]c(C[O-])c1, 2.568
- [O]CCC=NCC(=O)O: O=C(O)CN=CCC[O-], 2.687
- COC(=O)C([O])C=CC=O: COC(=O)C([O-])C=CC=O, 2.986
- [NH]C(=O)c1ncc(Cc2ccccc2)cn1: [NH-]C(=O)c1ncc(Cc2ccccc2)cn1, 3.020
- COC(=O)[N]CC(F)(F)F: COC(=O)[N-]CC(F)(F)F, 3.232
- OCCC1(SCC2=C[N]N=C2)CCCC1: OCCC1(SCc2cn[n-]c2)CCCC1, 3.235
- CC(=O)Nc1c(O)cc(F)c(C(C)B([O])O)c1C#N: CC(=O)Nc1c(O)cc(F)c(C(C)B([O-])O)c1C#N, 3.405
- CCC1=CC(C(C)=O)=N[N]1: CCc1cc(C(C)=O)n[n-]1, 3.408
- CC(=O)Nc1c([O])cc(F)c(C(C)B(O)O)c1C#N: CC(=O)Nc1c([O-])cc(F)c(C(C)B(O)O)c1C#N, 3.409
- CC(=O)[N]c1c(O)cc(F)c(C(C)B(O)O)c1C#N: CC(=O)[N-]c1c(O)cc(F)c(C(C)B(O)O)c1C#N, 3.565
- [O]C(=O)CN=CCCO: O=C([O-])CN=CCCO, 3.907